Geometry (computed, gas phase, Å, at the energy minimum)

15
C6H6ClNS
H -2.950 -0.125 0.096
C 0.505 1.143 -1.221
C 1.789 1.305 -0.731
H 0.177 1.678 -2.102
H 3.140 0.675 0.838
C -0.063 -0.349 0.424
Cl 1.618 -1.145 2.401
H 2.487 1.967 -1.221
C -2.633 -1.163 0.079
S -1.233 -1.417 1.176
C 1.219 -0.241 0.989
C 2.153 0.591 0.407
H -3.422 -1.804 0.466
H -2.381 -1.450 -0.937
N -0.406 0.337 -0.663

Structure: CSc1ncccc1Cl

29
C9H16O3S
H 2.546 -1.436 -1.629
H 3.078 -0.250 1.133
O -2.563 2.331 1.321
H -1.998 0.229 3.096
C 0.671 0.691 -0.150
C 0.923 -0.508 -0.674
H 1.720 -2.440 1.125
C 2.234 -1.236 -0.599
C -3.550 0.588 -2.206
S -1.288 1.686 1.459
H 3.523 0.503 -0.401
H 2.939 -3.173 0.079
H -0.578 2.368 -0.638
H -2.241 -0.460 1.464
H -0.601 -0.442 2.199
H -4.369 1.134 -2.643
C -2.647 1.244 -1.489
C -1.554 0.071 2.116
O -0.233 2.329 2.189
C 3.337 -0.450 0.092
H 1.426 1.254 0.382
H -2.689 2.307 -1.296
C -0.663 1.358 -0.220
C 2.020 -2.588 0.086
H -3.485 -0.478 -2.357
H 1.243 -3.167 -0.411
H 0.121 -1.023 -1.190
H 4.265 -1.021 0.084
O -1.587 0.578 -0.922

Structure: C=CO[C@H](/C=C/C(C)C)S(C)(=O)=O